# Conformers (computed, gas phase, atoms numbered as in the SMILES, hydrogens last, from a machine-learned potential, ±0.1 kcal/mol)

## C#CC[C@@H]1C(=O)OC[C@H]1c1ccc(C#N)cc1

| conformer | shape | relative energy (kcal/mol) |
| --- | --- | --- |
| 1 | C2-C3-C4-C5 67°; C8-C9-C10-C11 56° | 0.00 |
| 2 | C2-C3-C4-C5 -177°; C8-C9-C10-C11 61° | 0.27 |
| 3 | C2-C3-C4-C5 180°; C8-C9-C10-C11 36° | 1.16 |

## N#CCC(=O)C(=O)Oc1ccccc1

| conformer | shape | relative energy (kcal/mol) |
| --- | --- | --- |
| 1 | C2-C3-C4-O5 1°; C3-C4-C6-O7 -3°; C4-C6-O8-C9 -180°; C6-O8-C9-C10 123° | 0.00 |
| 2 | C2-C3-C4-O5 -122°; C3-C4-C6-O7 24°; C4-C6-O8-C9 -180°; C6-O8-C9-C10 -61° | 0.22 |
| 3 | C2-C3-C4-O5 133°; C3-C4-C6-O7 151°; C4-C6-O8-C9 174°; C6-O8-C9-C10 79° | 0.87 |

## N#Cc1ccc(COP(=O)(O)O)cc1

| conformer | shape | relative energy (kcal/mol) |
| --- | --- | --- |
| 1 | C5-C6-C7-O8 -108°; C6-C7-O8-P9 -110°; C7-O8-P9-O10 47°; O8-P9-O11-H19 157°; O8-P9-O12-H20 -97° | 0.00 |
| 2 | C5-C6-C7-O8 104°; C6-C7-O8-P9 -70°; C7-O8-P9-O10 -33°; O8-P9-O11-H19 -153°; O8-P9-O12-H20 87° | 0.09 |
| 3 | C5-C6-C7-O8 127°; C6-C7-O8-P9 -176°; C7-O8-P9-O10 48°; O8-P9-O11-H19 156°; O8-P9-O12-H20 -98° | 0.75 |
| 4 | C5-C6-C7-O8 65°; C6-C7-O8-P9 -110°; C7-O8-P9-O10 50°; O8-P9-O11-H19 152°; O8-P9-O12-H20 47° | 0.79 |
| 5 | C5-C6-C7-O8 -101°; C6-C7-O8-P9 67°; C7-O8-P9-O10 32°; O8-P9-O11-H19 104°; O8-P9-O12-H20 70° | 1.22 |